# Computed vibrations (gas phase, harmonic)

## C1CC([C@@H]2C[C@@H]2[C@@H]2CO2)C1, C9H14O

Frequencies (harmonic, cm-1): 48, 79, 102, 143, 188, 242, 289, 357, 414, 522, 598, 636, 741, 757, 792, 849, 851, 892, 910, 922, 936, 961, 980, 991, 1014, 1055, 1065, 1072, 1104, 1125, 1133, 1139, 1165, 1178, 1202, 1205, 1230, 1256, 1259, 1265, 1275, 1288, 1296, 1330, 1392, 1445, 1452, 1482, 1490, 1503, 1519, 1528, 3047, 3051, 3067, 3082, 3109, 3112, 3114, 3125, 3130, 3136, 3142, 3156, 3208, 3236
Zero-point energy: 558.5 kJ/mol
Entropy at 298.15 K (vibrations below 60 cm^-1 counted as 60): 405.5 J/(mol K)
Rotational constants (GHz): 2.652, 0.829, 0.736

## C1CC([C@@H]2C[C@@H]2[C@H]2CO2)C1, C9H14O

Frequencies (harmonic, cm-1): 38, 57, 112, 142, 176, 273, 295, 338, 384, 470, 572, 634, 754, 783, 790, 836, 859, 890, 912, 919, 935, 958, 984, 990, 998, 1042, 1060, 1067, 1101, 1119, 1133, 1158, 1173, 1198, 1203, 1216, 1243, 1256, 1259, 1262, 1274, 1286, 1294, 1329, 1335, 1448, 1475, 1483, 1491, 1508, 1520, 1541, 3049, 3053, 3059, 3066, 3107, 3112, 3120, 3132, 3134, 3137, 3142, 3168, 3201, 3231
Zero-point energy: 558.0 kJ/mol
Entropy at 298.15 K (vibrations below 60 cm^-1 counted as 60): 408.6 J/(mol K)
Rotational constants (GHz): 2.457, 0.836, 0.673